# Electron affinities of radicals, computed (gas phase, 298.15 K, ±2 kJ/mol)

| radical | anion | electron affinity (kJ/mol) |
| --- | --- | --- |
| CCCC=NC[N]C(C)=O | CCCC=NC[N-]C(C)=O | 272.6 |
| [CH2]C(=O)NCN=CCCC | [CH2-]C(=O)NCN=CCCC | 177.8 |
| CCCC([O])CC(=O)N=[N+]=[N-] | CCCC([O-])CC(=O)N=[N+]=[N-] | 241.7 |
| CCCC(O)[CH]C(=O)N=[N+]=[N-] | CCCC(O)[CH-]C(=O)N=[N+]=[N-] | 251.4 |
| [CH2]S(=O)(=O)c1cccc2ccc(C=O)cc12 | [CH2-]S(=O)(=O)c1cccc2ccc(C=O)cc12 | 264.1 |
| [C]#CC(CC(C)=O)C(=O)NCCl | [C-]#CC(CC(C)=O)C(=O)NCCl | 370.3 |
| C#C[C](CC(C)=O)C(=O)NCCl | C#C[C-](CC(C)=O)C(=O)NCCl | 250.3 |
| C#CC([CH]C(C)=O)C(=O)NCCl | C#CC([CH-]C(C)=O)C(=O)NCCl | 275.7 |
| C#CC(CC([CH2])=O)C(=O)NCCl | C#CC(CC([CH2-])=O)C(=O)NCCl | 276.4 |
| C#CC(CC(C)=O)C(=O)[N]CCl | C#CC(CC(C)=O)C(=O)[N-]CCl | 336.2 |